Geometry (computed, isolated molecules, Å, at the energy minimum)

30
C13H13F3S
H 1.215 0.434 1.794
C 2.171 0.814 -0.038
C -1.324 0.259 0.556
H -2.142 -0.394 0.246
H 2.052 -1.974 -0.255
H 0.073 -0.458 -0.922
H 3.008 1.337 0.400
F 0.982 -6.084 0.043
C -1.691 4.111 -1.325
H 2.152 0.714 -1.116
C -2.012 2.953 -2.026
H -1.777 5.076 -1.804
C 1.264 -5.134 0.948
H -0.821 2.711 1.635
C -1.906 1.714 -1.407
H 2.898 -4.180 -0.102
S -0.082 -2.109 0.816
H -1.369 0.346 1.643
C 1.436 -2.722 0.230
F 0.120 -4.823 1.562
C -1.156 2.777 0.608
H -1.016 4.915 0.547
F 2.063 -5.707 1.861
C 0.007 -0.402 0.166
C 1.927 -3.963 0.318
H -2.166 0.816 -1.954
H -2.351 3.017 -3.050
C -1.476 1.611 -0.084
C -1.264 4.020 -0.006
C 1.187 0.324 0.715

Structure: C=C[C@H](Cc1ccccc1)S/C=C\C(F)(F)F

33
C14H18S
C 2.670 1.785 3.193
H -0.335 2.232 -0.191
H -1.935 -1.308 -4.585
C -1.303 -0.048 0.959
C -1.400 -0.942 1.942
H 0.023 3.584 4.296
H -2.065 -3.015 -4.996
H 0.411 -1.652 -3.808
H -2.134 0.613 0.736
H -0.792 3.030 2.034
C 0.180 2.680 2.358
C 0.958 1.921 1.486
C 0.639 2.992 3.633
H -1.396 -2.231 -0.584
H 3.643 1.437 3.511
C 1.885 2.544 4.055
C 0.453 1.545 0.121
C -0.949 -1.940 -1.527
H 0.683 -0.582 0.411
H 0.314 -3.354 -4.240
H 1.259 1.619 -0.611
C -1.368 -2.183 -4.901
H 2.826 0.892 1.249
S -0.498 -0.251 -1.650
H -0.579 -1.608 2.174
C -0.098 0.112 0.096
C 2.208 1.478 1.919
C -0.270 -2.502 -3.886
H 2.243 2.787 5.045
H -1.206 -3.816 -2.366
C -0.828 -2.813 -2.533
H -0.946 -1.980 -5.884
H -2.294 -1.023 2.543

Structure: C=C[C@H](Cc1ccccc1)S/C=C\CC

30
C13H15ClS
C 2.310 2.850 2.324
C -2.579 -2.251 -3.072
H 0.424 -1.636 1.532
C -0.949 -0.526 -2.660
H 0.979 3.281 3.942
H -0.586 0.480 -2.835
C -0.076 -0.748 1.157
C 1.656 1.742 1.966
H 0.753 1.433 2.484
H -0.165 -3.338 -0.956
H 0.047 0.850 -0.243
C -0.711 -2.668 -1.608
H -1.764 0.503 1.290
C 1.000 -0.879 -1.114
H 1.613 -0.296 -1.803
C 1.864 3.690 3.464
C -0.235 -1.375 -1.815
C -1.255 -0.379 1.656
H -2.228 -4.114 -2.064
H 1.604 -1.722 -0.771
H -3.482 -2.590 -3.559
S 2.233 0.657 0.725
H 3.198 3.166 1.790
C 0.647 0.003 0.091
Cl 1.437 5.347 2.906
H -2.651 -0.289 -3.942
C -1.874 -3.106 -2.233
C -2.112 -0.958 -3.285
H -1.745 -0.954 2.428
H 2.647 3.828 4.205

Structure: C=C[C@H](Cc1ccccc1)S/C=C/CCl

30
C13H15FS
C -0.809 -1.450 -1.580
H 1.929 2.911 3.866
C 0.343 -1.827 -2.270
H -0.659 -1.228 -5.451
C -1.905 -0.990 -2.307
C -0.700 -1.286 -4.373
H 1.199 -2.193 -1.716
H -0.325 -2.402 0.273
C -1.853 -0.909 -3.695
H 0.665 2.083 -0.565
H 1.298 -2.050 -4.176
H -0.960 2.959 -0.454
H 1.767 -0.108 4.516
C -0.377 2.067 -0.273
C -0.841 -1.507 -0.077
C -0.921 0.982 0.276
S -0.086 -0.606 2.346
F 3.559 1.939 4.542
C 0.779 0.808 2.895
H -2.806 -0.697 -1.784
C 1.565 0.808 3.975
H 0.589 1.723 2.342
C 0.400 -1.748 -3.656
H 1.846 2.267 5.521
H -1.872 -1.564 0.278
H -2.713 -0.553 -4.245
C 2.171 2.059 4.501
C -0.170 -0.277 0.549
H 0.852 -0.193 0.176
H -1.967 0.981 0.566

Structure: C=C[C@H](Cc1ccccc1)S/C=C/CF

31
C13H16OS
C -2.672 0.243 2.445
H -2.732 -1.028 0.109
H 0.543 1.588 0.209
C -0.719 -1.068 -0.603
H -4.390 1.096 3.310
C 1.022 0.971 0.960
C 1.196 -1.086 -2.649
H 1.956 1.124 -1.656
H 3.864 0.449 -0.538
H -3.686 1.992 1.854
O 2.498 1.822 -1.276
C 1.343 -1.918 -1.543
H 3.861 2.052 0.182
C 0.084 -0.251 -2.738
H -0.044 0.390 -3.599
C -1.607 0.252 1.393
H 0.518 -2.542 0.337
C 0.391 -1.908 -0.531
S -0.005 0.396 2.258
C -3.635 1.157 2.541
H -1.728 0.404 -1.797
C -1.718 -1.007 0.518
H 1.933 -1.095 -3.440
H -2.639 -0.584 3.148
H 2.200 -2.573 -1.470
H -1.716 1.146 0.775
C 2.332 0.734 0.902
H 2.809 0.112 1.652
C -0.865 -0.247 -1.721
C 3.212 1.261 -0.194
H -1.608 -1.883 1.161

Structure: C=C[C@H](Cc1ccccc1)S/C=C/CO

31
C13H16OS
H -0.686 -2.488 0.668
H -3.063 -1.968 1.002
C -3.443 -1.957 -0.010
C -2.674 -1.665 -1.059
H 1.519 -2.377 -1.118
C 3.556 -0.250 0.556
C -1.707 1.335 -0.413
O 0.988 3.312 0.545
H 0.555 0.389 1.999
C 3.151 -1.225 -0.350
H 3.874 -1.683 -1.011
C -1.217 2.506 0.007
H -4.485 -2.203 -0.146
H -3.109 -1.665 -2.051
H -0.682 -1.901 -1.734
C -1.224 -1.288 -1.010
H 2.927 1.072 2.127
H 0.454 2.582 -1.326
C 1.283 -0.064 1.338
H -1.141 -0.848 1.092
C -0.581 -1.441 0.368
C 0.865 -1.032 0.426
H -0.182 4.160 -0.857
H 1.321 2.434 0.750
C 0.033 3.155 -0.498
H 4.592 0.052 0.603
C 2.619 0.325 1.407
H -2.613 0.925 0.020
C 1.818 -1.614 -0.410
S -1.000 0.389 -1.709
H -1.745 3.030 0.796

Structure: C=C[C@H](Cc1ccccc1)S/C=C\CO